Distorted molecules, computed forces (hartree/bohr, ±0.00018) and positions (bohr). Atoms in the order of the SMILES, hydrogens last

C=C[C@H](F)OC(=O)Cc1ccncc1

Energy above the relaxed shape: 0.0163 hartree

24
forces, positions
C -0.0027 -0.0046 -0.0159 5.964 -3.280 -2.520
C 0.0353 0.0145 -0.0430 4.483 -3.985 -0.579
C -0.0232 0.0213 0.0339 4.137 -2.320 1.534
F 0.0038 0.0024 0.0018 4.942 -3.495 3.700
O 0.0045 -0.0160 -0.0148 1.448 -1.976 1.866
C 0.0202 0.0157 0.0104 0.654 0.074 3.098
O -0.0029 0.0040 0.0010 2.102 1.586 3.993
C -0.0036 0.0037 -0.0211 -2.154 0.288 3.188
C 0.0226 0.0346 0.0507 -3.088 1.377 0.649
C 0.0190 0.0075 0.0507 -2.952 4.010 0.252
C 0.0058 0.0375 -0.0054 -3.710 5.021 -1.969
N -0.0129 -0.0190 -0.0256 -4.523 3.644 -3.870
C -0.0028 -0.0125 0.0102 -4.619 1.161 -3.535
C -0.0148 -0.0002 -0.0511 -3.922 -0.062 -1.240
H -0.0056 -0.0137 0.0028 6.837 -1.387 -2.633
H -0.0016 0.0144 0.0209 6.239 -4.550 -4.195
H -0.0149 -0.0222 0.0059 3.718 -5.807 -0.586
H -0.0036 -0.0103 -0.0008 5.053 -0.453 1.410
H -0.0081 -0.0070 0.0041 -2.877 -1.597 3.401
H -0.0022 -0.0002 -0.0015 -2.638 1.491 4.777
H -0.0116 -0.0203 -0.0199 -2.183 5.304 1.779
H -0.0013 -0.0177 0.0030 -3.609 7.095 -2.289
H 0.0041 0.0055 0.0029 -5.357 0.015 -5.085
H -0.0033 -0.0175 0.0007 -3.963 -2.056 -1.108

CC(=O)C/N=C/C(N)=O

Energy above the relaxed shape: 0.0448 hartree

17
forces, positions
C -0.1011 -0.0451 -0.0192 -3.055 3.232 -0.724
C -0.0116 -0.0099 -0.0775 -2.124 1.862 -2.971
O 0.0353 0.0050 0.0777 -3.257 1.753 -5.102
C -0.0826 -0.0382 0.0261 0.546 0.641 -2.808
N -0.0119 0.0851 -0.0258 1.031 -0.209 -0.238
C 0.0324 -0.1049 0.0236 1.543 -2.401 0.130
C -0.0244 0.0640 -0.0276 2.305 -3.371 2.843
N 0.0085 -0.0513 -0.0093 2.059 -1.533 4.697
O 0.0136 -0.0397 0.0190 3.041 -5.476 2.981
H 0.0019 0.0239 -0.0264 -3.450 1.832 0.897
H 0.0616 0.0535 0.0298 -1.739 4.431 -0.151
H 0.0273 -0.0249 0.0190 -4.808 4.385 -1.384
H 0.0543 0.0555 -0.0150 1.768 1.925 -3.450
H 0.0060 -0.0219 -0.0055 0.417 -0.771 -4.243
H -0.0043 0.0217 0.0175 1.741 -3.980 -1.345
H -0.0030 0.0150 0.0032 1.726 0.194 4.062
H -0.0022 0.0121 -0.0097 2.542 -2.052 6.482

C[C@H](CCCN)C(=O)N=[N+]=[N-]

Energy above the relaxed shape: 0.2407 hartree

23
forces, positions
C 0.0559 0.0877 0.0080 -1.486 3.076 -3.696
C -0.0211 0.0476 0.0007 -1.149 2.231 -1.003
C 0.0614 -0.1085 0.0509 0.724 0.285 -1.029
C -0.2239 0.0974 0.0068 1.630 -1.052 1.619
C -0.0344 -0.0946 -0.1260 3.355 -2.880 2.004
N 0.1485 -0.0342 -0.0018 5.601 -1.807 1.412
C 0.0201 0.0114 0.0633 -3.732 1.585 0.057
O 0.0059 -0.0567 -0.0890 -4.491 2.701 2.073
N 0.0265 0.0528 0.0430 -4.766 -0.718 -1.325
N 0.1235 0.0324 -0.0894 -6.625 -1.267 0.038
N -0.1630 -0.0480 0.0844 -8.438 -1.716 0.754
H -0.0418 -0.0105 0.0151 0.505 3.581 -4.551
H 0.0078 -0.0222 -0.0031 -2.762 4.757 -3.871
H -0.0386 -0.0669 -0.0666 -2.067 1.408 -4.279
H 0.0069 0.0203 0.0298 -0.499 3.851 -0.072
H 0.0004 0.0029 -0.0135 0.079 -1.388 -2.037
H -0.0021 0.0222 -0.0276 2.680 0.645 -1.486
H 0.0160 0.0620 0.0408 1.990 0.403 2.793
H 0.0675 -0.0027 -0.0319 -0.900 -1.455 2.874
H 0.0444 0.0150 0.0214 2.443 -4.376 0.511
H -0.0072 -0.0518 0.1053 3.091 -3.771 3.573
H -0.0425 0.0704 0.0136 7.028 -3.518 1.131
H -0.0103 -0.0258 -0.0342 6.270 -0.723 3.006

C=CCCCC(N)=O

Energy above the relaxed shape: 0.1324 hartree

19
forces, positions
C 0.0591 -0.0873 -0.1305 0.458 0.838 4.664
C 0.0182 -0.0201 -0.0165 -1.018 -0.730 3.310
C 0.0500 0.0368 0.0660 -0.368 -2.575 0.980
C 0.1012 -0.0070 -0.0082 -1.918 -1.951 -1.343
C -0.1969 -0.1294 -0.0979 -1.029 0.826 -2.013
C 0.0961 0.0719 0.0044 1.282 0.970 -2.998
N 0.0566 0.0580 0.0404 2.453 3.024 -2.081
O 0.0261 -0.0678 -0.0592 2.263 -0.212 -4.589
H -0.0356 0.0654 0.0878 -0.245 1.807 6.028
H -0.0074 0.0115 0.0214 2.406 0.861 3.889
H -0.0410 -0.0068 0.0064 -2.877 -0.737 3.929
H -0.0030 0.0018 0.0049 -0.553 -4.553 1.529
H -0.0512 -0.0113 -0.0170 1.897 -2.208 0.930
H -0.0185 0.0146 0.0018 -0.977 -3.245 -2.745
H -0.0333 0.0101 -0.0005 -3.774 -2.571 -1.069
H 0.0393 0.0032 0.0417 -2.464 1.015 -3.952
H -0.0267 0.0772 0.0719 -1.990 1.964 -0.944
H 0.0181 -0.0095 -0.0186 1.593 3.918 -0.563
H -0.0511 -0.0112 0.0017 4.441 3.363 -2.338

CN(/C=C\c1ccccc1)CS

Energy above the relaxed shape: 0.0252 hartree

25
forces, positions
C 0.0004 -0.0001 0.0001 -4.914 4.229 -1.246
N -0.0006 -0.0002 -0.0001 -2.745 2.681 -0.562
C 0.0007 -0.0002 -0.0002 -3.313 0.738 1.124
C 0.0000 0.0013 0.0000 -1.841 -1.147 1.999
C 0.0084 0.0004 -0.0006 0.875 -1.591 1.633
C -0.0003 -0.0009 -0.0001 1.776 -4.055 1.317
C -0.0010 0.0094 0.0011 4.343 -4.530 1.039
C 0.0103 0.0465 0.0047 6.067 -2.546 1.102
C -0.1429 -0.1668 -0.0087 5.362 0.097 1.469
C 0.0447 0.0178 -0.0015 2.634 0.384 1.728
C -0.0001 -0.0002 0.0003 -1.140 2.113 -2.687
S 0.0000 0.0001 0.0000 -2.369 -0.253 -4.905
H 0.0000 0.0000 0.0000 -5.949 4.742 0.452
H 0.0000 0.0001 -0.0001 -4.253 5.957 -2.142
H -0.0001 0.0000 -0.0001 -6.186 3.245 -2.547
H -0.0002 -0.0001 0.0001 -5.248 0.780 1.788
H 0.0003 0.0001 0.0000 -2.805 -2.507 3.185
H 0.0000 0.0001 0.0000 0.442 -5.606 1.278
H 0.0011 0.0009 0.0000 4.997 -6.447 0.777
H 0.0012 -0.0049 -0.0007 8.064 -2.912 0.891
H 0.0827 0.0965 0.0053 6.532 1.460 1.544
H -0.0047 0.0000 0.0005 1.967 2.293 2.040
H 0.0001 0.0000 0.0000 0.707 1.480 -2.073
H 0.0000 0.0002 -0.0002 -0.907 3.821 -3.804
H 0.0000 0.0000 0.0000 -1.940 -2.236 -3.396

CC(=O)OC/C=C/COS(=O)(=O)O

Energy above the relaxed shape: 0.2220 hartree

23
forces, positions
C 0.0283 0.0746 -0.0525 -6.872 -2.082 4.471
C 0.0732 -0.1482 -0.1494 -5.166 -2.567 2.405
O -0.0153 0.0745 0.1076 -5.508 -3.544 0.082
O -0.0338 0.0362 0.0069 -2.597 -3.057 3.149
C 0.0306 -0.0372 0.0539 -0.843 -3.797 1.157
C -0.0493 -0.0155 -0.0171 -0.053 -1.746 -0.574
C -0.1451 0.1606 -0.2062 2.327 -1.246 -0.776
C 0.0185 -0.0650 -0.0079 3.149 1.029 -2.524
O -0.0105 -0.0015 -0.0347 4.383 2.937 -0.967
S -0.2334 0.1665 0.3127 5.658 5.119 -2.682
O 0.1672 -0.1276 -0.2684 6.795 4.092 -4.507
O 0.0209 -0.0080 -0.0246 6.511 6.787 -0.740
O 0.0561 -0.0824 -0.0571 2.977 6.680 -3.656
H 0.0035 0.0026 0.0400 -6.381 -0.055 4.454
H 0.0093 -0.0216 0.0510 -6.469 -3.273 5.916
H -0.0489 -0.0168 -0.0151 -8.691 -1.827 3.862
H -0.0013 0.0071 -0.0082 -1.591 -5.518 0.311
H -0.0530 0.0290 -0.0340 1.048 -4.605 2.400
H 0.0005 -0.0106 0.0174 -1.350 -0.841 -1.950
H 0.1996 -0.0942 0.1940 3.398 -1.728 0.352
H 0.0027 0.0097 0.0168 1.595 1.650 -3.766
H -0.0092 0.0187 0.0191 4.542 0.141 -3.914
H -0.0108 0.0492 0.0556 2.739 7.795 -2.388